# Geometry, calculated (gas phase, Å, at the energy minimum)

## FC(F)(F)O/C(=C\[C@@H]1CSCC[C@H]1S)C1CCCCC1, C14H21F3OS2

Rotational constants (GHz): 0.346, 0.225, 0.154

41
FC(F)(F)O/C(=C\[C@@H]1CSCC[C@H]1S)C1CCCCC1 C14H21F3OS2
F -2.48 -0.01 -2.21
H 0.22 -0.24 -2.34
C -0.88 -0.54 0.03
H 2.42 -0.53 -1.24
F -2.71 -2.14 -2.46
H 2.51 0.45 -2.70
C 0.60 0.55 -1.69
C 0.65 -0.53 2.83
H -0.07 -3.87 2.25
C -1.46 -0.79 1.40
F -3.53 -1.15 -0.73
H 0.41 3.14 -0.56
H 2.66 4.00 -1.09
S 0.51 2.02 -4.07
H 0.39 4.02 -2.09
H -2.05 -2.41 2.66
C -0.75 -0.00 2.51
C 2.13 0.42 -1.68
H -1.94 -2.86 0.97
H -0.71 1.06 2.26
C 0.63 -2.02 3.14
H -0.34 1.05 -4.45
H 0.56 -2.70 1.09
C 0.76 3.12 -1.59
O -1.33 -1.45 -0.96
H 0.07 -2.19 4.06
H 1.33 -0.35 1.98
C 2.28 3.12 -1.60
H -0.94 1.96 -2.18
H 2.67 3.13 -2.62
H -2.50 -0.46 1.37
C -2.49 -1.19 -1.57
C 0.14 1.90 -2.28
C -1.45 -2.29 1.75
S 2.96 1.70 -0.71
C 0.04 0.36 -0.32
H -1.36 -0.09 3.40
H 1.64 -2.39 3.31
H 0.43 0.99 0.46
H 1.06 0.03 3.67
C -0.04 -2.80 2.01

## OCCc1cccc(OCc2cscn2)c1, C12H13NO2S

Rotational constants (GHz): 0.919, 0.233, 0.215

29
OCCc1cccc(OCc2cscn2)c1 C12H13NO2S
H -1.51 2.04 -0.74
S -0.61 4.07 -1.77
C -1.42 -3.47 -1.16
C -0.15 3.19 0.54
C -0.53 -3.46 0.08
C -0.52 -1.09 0.89
C -0.87 2.89 -0.57
H -1.91 -4.44 -1.27
C 2.00 -0.65 -0.17
C 1.41 -1.90 -0.28
H 0.21 -4.25 -0.02
C 1.34 0.40 0.47
H 2.98 -0.47 -0.59
O -0.69 -3.26 -2.36
C -0.12 2.40 1.81
C 0.14 -2.13 0.25
H -2.21 -2.71 -1.06
H 1.81 1.37 0.53
C 0.45 4.90 -0.70
H -1.50 -1.23 1.32
H 0.90 2.35 2.19
O -0.67 1.10 1.66
C 0.07 0.17 1.00
H -0.20 -2.44 -2.26
H -0.73 2.88 2.57
H 1.94 -2.71 -0.78
N 0.60 4.34 0.47
H -1.15 -3.69 0.95
H 0.94 5.81 -0.99

## CP(C)[C@@](N)(C#N)Cc1ccco1, C9H13N2OP

Rotational constants (GHz): 1.516, 0.416, 0.395

26
CP(C)[C@@](N)(C#N)Cc1ccco1 C9H13N2OP
H -0.13 -0.70 4.32
H -2.33 1.12 -4.09
H -0.76 -1.60 -0.80
C -0.03 -0.79 -0.76
H 0.14 2.25 -4.39
C -0.21 0.08 -1.96
C -1.41 0.99 -3.54
H 1.48 -2.63 1.08
C 1.38 -1.94 1.92
H -1.53 1.43 -0.11
H 2.15 -1.17 1.86
H 1.54 -2.52 2.84
C 0.88 0.91 0.75
C -0.17 1.53 -3.66
H 0.96 -1.23 -0.77
H -0.97 0.58 3.43
H 1.65 1.12 -2.39
N 1.82 1.57 0.91
N -1.49 0.74 0.64
C 0.61 0.94 -2.62
H 0.81 0.46 3.36
P -0.31 -1.25 1.99
C -0.24 -0.01 0.57
C -0.12 -0.11 3.41
O -1.46 0.11 -2.51
H -2.27 0.11 0.50